Bond lengths and angles (computed, isolated molecules, atoms numbered as in the SMILES, hydrogens last):

NS(=O)(=O)[C@@H]1C[C@H](NO)C[C@@H](C(=O)O)C1

| bond | length (Å) |
| --- | --- |
| N1-S2 | 1.644 |
| S2=O3 | 1.430 |
| S2=O4 | 1.431 |
| S2-C5 | 1.780 |
| C5-C6 | 1.528 |
| C6-C7 | 1.523 |
| C7-N8 | 1.459 |
| N8-O9 | 1.438 |
| C7-C10 | 1.520 |
| C10-C11 | 1.534 |
| C11-C12 | 1.511 |
| C12=O13 | 1.205 |
| C12-O14 | 1.348 |
| C11-C15 | 1.527 |
| C15-C5 | 1.526 |
| N1-H16 | 1.009 |
| N1-H17 | 1.009 |
| C5-H18 | 1.091 |
| C6-H19 | 1.091 |
| C6-H20 | 1.093 |
| C7-H21 | 1.099 |
| N8-H22 | 1.015 |
| O9-H23 | 0.959 |
| C10-H24 | 1.092 |
| C10-H25 | 1.088 |
| C11-H26 | 1.092 |
| O14-H27 | 0.965 |
| C15-H28 | 1.091 |
| C15-H29 | 1.089 |

| angle | value (degrees) |
| --- | --- |
| N1-S2-O3 | 108.4 |
| N1-S2-O4 | 107.0 |
| N1-S2-C5 | 103.0 |
| O3-S2-O4 | 121.2 |
| O3-S2-C5 | 107.3 |
| O4-S2-C5 | 108.5 |
| S2-C5-C6 | 108.1 |
| S2-C5-C15 | 111.1 |
| C6-C5-C15 | 112.1 |
| C5-C6-C7 | 109.8 |
| C6-C7-N8 | 107.8 |
| C6-C7-C10 | 110.6 |
| N8-C7-C10 | 109.9 |
| C7-N8-O9 | 107.3 |

NS(=O)(=O)[C@@H]1C[C@H](NO)C[C@H](C(=O)O)C1

| bond | length (Å) |
| --- | --- |
| N1-S2 | 1.647 |
| S2=O3 | 1.429 |
| S2=O4 | 1.429 |
| S2-C5 | 1.779 |
| C5-C6 | 1.523 |
| C6-C7 | 1.521 |
| C7-N8 | 1.459 |
| N8-O9 | 1.437 |
| C7-C10 | 1.521 |
| C10-C11 | 1.534 |
| C11-C12 | 1.507 |
| C12=O13 | 1.202 |
| C12-O14 | 1.350 |
| C11-C15 | 1.524 |
| C15-C5 | 1.523 |
| N1-H16 | 1.010 |
| N1-H17 | 1.010 |
| C5-H18 | 1.095 |
| C6-H19 | 1.093 |
| C6-H20 | 1.088 |
| C7-H21 | 1.098 |
| N8-H22 | 1.015 |
| O9-H23 | 0.959 |
| C10-H24 | 1.093 |
| C10-H25 | 1.091 |
| C11-H26 | 1.093 |
| O14-H27 | 0.966 |
| C15-H28 | 1.091 |
| C15-H29 | 1.088 |

| angle | value (degrees) |
| --- | --- |
| N1-S2-O3 | 107.8 |
| N1-S2-O4 | 107.4 |
| N1-S2-C5 | 103.4 |
| O3-S2-O4 | 121.5 |
| O3-S2-C5 | 107.5 |
| O4-S2-C5 | 107.8 |
| S2-C5-C6 | 111.4 |
| S2-C5-C15 | 111.1 |
| C6-C5-C15 | 112.1 |
| C5-C6-C7 | 109.9 |
| C6-C7-N8 | 109.7 |
| C6-C7-C10 | 111.0 |
| N8-C7-C10 | 107.9 |
| C7-N8-O9 | 107.5 |

NS(=O)(=O)[C@@H]1C[C@@H](Nc2cnsc2)OCN1

| bond | length (Å) |
| --- | --- |
| N1-S2 | 1.628 |
| S2=O3 | 1.426 |
| S2=O4 | 1.427 |
| S2-C5 | 1.787 |
| C5-C6 | 1.525 |
| C6-C7 | 1.527 |
| C7-N8 | 1.447 |
| N8-C9 | 1.399 |
| C9:C10 | 1.423 |
| C10:N11 | 1.316 |
| N11:S12 | 1.641 |
| S12:C13 | 1.703 |
| C7-O14 | 1.417 |
| O14-C15 | 1.423 |
| C15-N16 | 1.443 |
| N16-C5 | 1.455 |
| C13:C9 | 1.373 |
| N1-H17 | 1.011 |
| N1-H18 | 1.009 |
| C5-H19 | 1.092 |
| C6-H20 | 1.090 |
| C6-H21 | 1.090 |
| C7-H22 | 1.094 |
| N8-H23 | 1.008 |
| C10-H24 | 1.082 |
| C13-H25 | 1.076 |
| C15-H26 | 1.091 |
| C15-H27 | 1.085 |
| N16-H28 | 1.016 |

| angle | value (degrees) |
| --- | --- |
| N1-S2-O3 | 107.0 |
| N1-S2-O4 | 107.0 |
| N1-S2-C5 | 106.2 |
| O3-S2-O4 | 122.0 |
| O3-S2-C5 | 107.5 |
| O4-S2-C5 | 106.2 |
| S2-C5-C6 | 110.5 |
| S2-C5-N16 | 108.3 |
| C6-C5-N16 | 112.3 |
| C5-C6-C7 | 108.7 |
| C6-C7-N8 | 109.7 |
| C6-C7-O14 | 110.8 |
| N8-C7-O14 | 110.5 |
| C7-N8-C9 | 117.5 |

NS(=O)(=O)[C@@H]1C[C@H](Nc2cnsc2)OCN1

| bond | length (Å) |
| --- | --- |
| N1-S2 | 1.634 |
| S2=O3 | 1.427 |
| S2=O4 | 1.431 |
| S2-C5 | 1.784 |
| C5-C6 | 1.528 |
| C6-C7 | 1.522 |
| C7-N8 | 1.420 |
| N8-C9 | 1.402 |
| C9:C10 | 1.423 |
| C10:N11 | 1.319 |
| N11:S12 | 1.639 |
| S12:C13 | 1.699 |
| C7-O14 | 1.428 |
| O14-C15 | 1.419 |
| C15-N16 | 1.441 |
| N16-C5 | 1.451 |
| C13:C9 | 1.373 |
| N1-H17 | 1.009 |
| N1-H18 | 1.009 |
| C5-H19 | 1.092 |
| C6-H20 | 1.093 |
| C6-H21 | 1.088 |
| C7-H22 | 1.098 |
| N8-H23 | 1.008 |
| C10-H24 | 1.079 |
| C13-H25 | 1.077 |
| C15-H26 | 1.085 |
| C15-H27 | 1.096 |
| N16-H28 | 1.015 |

| angle | value (degrees) |
| --- | --- |
| N1-S2-O3 | 106.9 |
| N1-S2-O4 | 109.8 |
| N1-S2-C5 | 103.0 |
| O3-S2-O4 | 121.5 |
| O3-S2-C5 | 107.9 |
| O4-S2-C5 | 106.2 |
| S2-C5-C6 | 110.0 |
| S2-C5-N16 | 108.5 |
| C6-C5-N16 | 113.2 |
| C5-C6-C7 | 108.3 |
| C6-C7-N8 | 110.3 |
| C6-C7-O14 | 110.1 |
| N8-C7-O14 | 110.3 |
| C7-N8-C9 | 118.8 |

NS(=O)(=O)[C@@H]1C[C@@](S)(NC(=O)CCl)C[C@@H](Cl)[C@@H]2CCC[C@@H]21

| bond | length (Å) |
| --- | --- |
| N1-S2 | 1.651 |
| S2=O3 | 1.430 |
| S2=O4 | 1.431 |
| S2-C5 | 1.789 |
| C5-C6 | 1.531 |
| C6-C7 | 1.532 |
| C7-S8 | 1.840 |
| C7-N9 | 1.455 |
| N9-C10 | 1.342 |
| C10=O11 | 1.226 |
| C10-C12 | 1.517 |
| C12-Cl13 | 1.779 |
| C7-C14 | 1.533 |
| C14-C15 | 1.526 |
| C15-Cl16 | 1.812 |
| C15-C17 | 1.524 |
| C17-C18 | 1.535 |
| C18-C19 | 1.524 |
| C19-C20 | 1.529 |
| C20-C21 | 1.547 |
| C21-C5 | 1.530 |
| C21-C17 | 1.560 |
| N1-H22 | 1.011 |
| N1-H23 | 1.013 |
| C5-H24 | 1.089 |
| C6-H25 | 1.087 |
| C6-H26 | 1.089 |
| S8-H27 | 1.340 |
| N9-H28 | 1.009 |
| C12-H29 | 1.085 |
| C12-H30 | 1.086 |
| C14-H31 | 1.092 |
| C14-H32 | 1.092 |
| C15-H33 | 1.089 |
| C17-H34 | 1.093 |
| C18-H35 | 1.093 |
| C18-H36 | 1.090 |
| C19-H37 | 1.092 |
| C19-H38 | 1.088 |
| C20-H39 | 1.090 |
| C20-H40 | 1.088 |
| C21-H41 | 1.089 |

| angle | value (degrees) |
| --- | --- |
| N1-S2-O3 | 105.5 |
| N1-S2-O4 | 110.7 |
| N1-S2-C5 | 101.1 |
| O3-S2-O4 | 120.3 |
| O3-S2-C5 | 109.0 |
| O4-S2-C5 | 108.5 |
| S2-C5-C6 | 109.9 |
| S2-C5-C21 | 109.5 |
| C6-C5-C21 | 115.4 |
| C5-C6-C7 | 112.6 |
| C6-C7-S8 | 109.2 |
| C6-C7-N9 | 110.7 |
| C6-C7-C14 | 113.4 |
| S8-C7-N9 | 110.7 |

NS(=O)(=O)[C@@H]1C[C@](S)(NC(=O)CCl)C[C@@H](Cl)[C@@H]2CCC[C@H]21

| bond | length (Å) |
| --- | --- |
| N1-S2 | 1.645 |
| S2=O3 | 1.432 |
| S2=O4 | 1.430 |
| S2-C5 | 1.793 |
| C5-C6 | 1.533 |
| C6-C7 | 1.529 |
| C7-S8 | 1.827 |
| C7-N9 | 1.468 |
| N9-C10 | 1.344 |
| C10=O11 | 1.221 |
| C10-C12 | 1.520 |
| C12-Cl13 | 1.780 |
| C7-C14 | 1.551 |
| C14-C15 | 1.529 |
| C15-Cl16 | 1.809 |
| C15-C17 | 1.520 |
| C17-C18 | 1.532 |
| C18-C19 | 1.543 |
| C19-C20 | 1.540 |
| C20-C21 | 1.530 |
| C21-C5 | 1.525 |
| C21-C17 | 1.541 |
| N1-H22 | 1.010 |
| N1-H23 | 1.010 |
| C5-H24 | 1.093 |
| C6-H25 | 1.090 |
| C6-H26 | 1.089 |
| S8-H27 | 1.341 |
| N9-H28 | 1.007 |
| C12-H29 | 1.085 |
| C12-H30 | 1.085 |
| C14-H31 | 1.092 |
| C14-H32 | 1.088 |
| C15-H33 | 1.087 |
| C17-H34 | 1.097 |
| C18-H35 | 1.092 |
| C18-H36 | 1.086 |
| C19-H37 | 1.089 |
| C19-H38 | 1.088 |
| C20-H39 | 1.089 |
| C20-H40 | 1.091 |
| C21-H41 | 1.095 |

| angle | value (degrees) |
| --- | --- |
| N1-S2-O3 | 105.9 |
| N1-S2-O4 | 109.0 |
| N1-S2-C5 | 103.9 |
| O3-S2-O4 | 121.2 |
| O3-S2-C5 | 107.4 |
| O4-S2-C5 | 108.1 |
| S2-C5-C6 | 106.7 |
| S2-C5-C21 | 113.3 |
| C6-C5-C21 | 110.9 |
| C5-C6-C7 | 114.1 |
| C6-C7-S8 | 110.3 |
| C6-C7-N9 | 108.0 |
| C6-C7-C14 | 115.7 |
| S8-C7-N9 | 106.4 |